A distorted molecule: calculated positions (Å) and forces (kJ/mol/Å, ±0.9); atoms in the order of the SMILES, hydrogens last

**Cc1ccc([C@@H](CS)N=O)cc1**

Energy above the relaxed shape: 593.8 kJ/mol

{"atoms": ["C", "C", "C", "C", "C", "C", "C", "S", "N", "O", "C", "C", "H", "H", "H", "H", "H", "H", "H", "H", "H", "H", "H"],
 "positions": [[-3.368, 0.792, -1.128], [-1.969, 0.46, -0.573], [-1.762, -0.787, -0.024], [-0.669, -1.174, 0.517], [0.434, -0.177, 0.464], [1.777, -0.673, 1.137], [2.838, -0.397, 0.103], [2.831, -1.655, -1.095], [2.042, 0.492, 2.28], [2.115, 0.111, 3.187], [0.184, 1.079, -0.007], [-0.936, 1.373, -0.656], [-3.917, 1.168, -0.47], [-3.25, 1.444, -2.006], [-3.849, -0.192, -1.502], [-2.53, -1.535, -0.168], [-0.442, -2.089, 1.097], [1.898, -1.479, 1.588], [3.879, -0.691, 0.671], [3.15, 0.702, -0.229], [1.664, -1.186, -1.642], [0.954, 1.875, 0.07], [-1.294, 2.336, -0.996]],
 "forces": [[490.4, -476.5, -612.4], [-140.4, 50.4, -146.7], [-502.9, -57.5, -206.1], [715.6, 79.1, 240.4], [-36.3, -430.9, 281.2], [-223.9, 1068.9, -619.9], [475.8, 69.4, 251.1], [-85.8, -8.3, -186.1], [-240.7, 1190.6, -2940.9], [256.8, -1190.3, 3048.0], [441.6, 108.1, 62.6], [-431.1, 46.0, -21.3], [-455.3, 321.9, 531.9], [-25.2, -8.7, 36.7], [62.9, 153.9, 55.2], [-53.6, 16.1, 33.5], [-48.6, 38.8, -88.9], [26.2, -715.6, 354.5], [-188.3, 67.7, -104.1], [-151.3, -213.9, 53.9], [53.3, -60.2, -1.5], [-28.1, -77.8, -5.2], [88.7, 29.0, -15.9]]}